Enthalpies of isomers (computed, isolated molecules, 298.15 K, machine-learned potential, ±0.3 kcal/mol)

C12H20N3O2PS:

| isomer | enthalpy above the lowest of these (kcal/mol) |
| --- | --- |
| C#C[C@H](N(C[N+](=O)[O-])[C@@]1(C)N[C@H]1C(=C)SC)P(C)C | 0.0 |
| C#C[C@H](N(C[N+](=O)[O-])[C@]1(C)N[C@H]1C(=C)SC)P(C)C | 1.4 |
| C#C[C@H](N(C[N+](=O)[O-])[C@@]1(C)N[C@@H]1C(=C)SC)P(C)C | 2.1 |
| C#C[C@H](N(C[N+](=O)[O-])[C@]1(C)N[C@@H]1C(=C)SC)P(C)C | 2.5 |

C11H9F3O2:

| isomer | enthalpy above the lowest of these (kcal/mol) |
| --- | --- |
| CC(=O)O/C=C\c1ccc(C(F)(F)F)cc1 | 0.0 |
| CC(=O)O/C=C/c1ccc(C(F)(F)F)cc1 | 0.1 |